Bond dissociation enthalpy by substituent (calculated, gas phase, 298.15 K, machine-learned potential, ±0.5 kcal/mol)

| substituent | molecule | product | bond dissociation enthalpy (kcal/mol) |
| --- | --- | --- | --- |
| H | CC(=O)Nc1cccc(C)c1 | CC(=O)Nc1[c]ccc(C)c1 + [H] | 113.2 |
| tert-butyl | Cc1cccc(NC(=O)CC(C)(C)C)c1 | Cc1cc[c]c(NC(=O)CC(C)(C)C)c1 + [H] | 113.2 |
| ethyl | CCCC(=O)Nc1cccc(C)c1 | CCCC(=O)Nc1[c]ccc(C)c1 + [H] | 113.2 |
| cyclopropyl | Cc1cccc(NC(=O)CC2CC2)c1 | Cc1cc[c]c(NC(=O)CC2CC2)c1 + [H] | 113.3 |
| hydroxymethyl | Cc1cccc(NC(=O)CCO)c1 | Cc1cc[c]c(NC(=O)CCO)c1 + [H] | 113.3 |
| acetoxy | CC(=O)OCC(=O)Nc1cccc(C)c1 | CC(=O)OCC(=O)Nc1[c]ccc(C)c1 + [H] | 113.4 |
| hydroxy | Cc1cccc(NC(=O)CO)c1 | Cc1cc[c]c(NC(=O)CO)c1 + [H] | 113.4 |
| aminomethyl | Cc1cccc(NC(=O)CCN)c1 | Cc1cc[c]c(NC(=O)CCN)c1 + [H] | 113.4 |
| dimethylamino | Cc1cccc(NC(=O)CN(C)C)c1 | Cc1cc[c]c(NC(=O)CN(C)C)c1 + [H] | 113.5 |
| amino | Cc1cccc(NC(=O)CN)c1 | Cc1cc[c]c(NC(=O)CN)c1 + [H] | 113.5 |
| mercapto | Cc1cccc(NC(=O)CS)c1 | Cc1cc[c]c(NC(=O)CS)c1 + [H] | 113.5 |
| trifluoromethyl | Cc1cccc(NC(=O)CC(F)(F)F)c1 | Cc1cc[c]c(NC(=O)CC(F)(F)F)c1 + [H] | 113.5 |
| fluoro | Cc1cccc(NC(=O)CF)c1 | Cc1cc[c]c(NC(=O)CF)c1 + [H] | 113.6 |
| chloro | Cc1cccc(NC(=O)CCl)c1 | Cc1cc[c]c(NC(=O)CCl)c1 + [H] | 113.6 |
| bromo | Cc1cccc(NC(=O)CBr)c1 | Cc1cc[c]c(NC(=O)CBr)c1 + [H] | 113.6 |
| carboxy | Cc1cccc(NC(=O)CC(=O)O)c1 | Cc1cc[c]c(NC(=O)CC(=O)O)c1 + [H] | 113.8 |
| acetamido | CC(=O)NCC(=O)Nc1cccc(C)c1 | CC(=O)NCC(=O)Nc1[c]ccc(C)c1 + [H] | 113.8 |
| acetyl | CC(=O)CC(=O)Nc1cccc(C)c1 | CC(=O)CC(=O)Nc1[c]ccc(C)c1 + [H] | 113.8 |
| cyano | Cc1cccc(NC(=O)CC#N)c1 | Cc1cc[c]c(NC(=O)CC#N)c1 + [H] | 113.8 |
| carbamoyl | Cc1cccc(NC(=O)CC(N)=O)c1 | Cc1cc[c]c(NC(=O)CC(N)=O)c1 + [H] | 113.8 |